Heats of reaction, calculated (gas phase, 298.15 K, machine-learned potential, ±0.03 eV)

reaction	type	heat of reaction (eV)	ΔG (eV)
O=C(C=CCS)CCO + O ⇌ O=C(CCO)C(O)CCS	addition of water to the C=C bond	-0.437	0.071
O=C(C=CCS)CCO + Cl ⇌ O=C(CCO)CC(Cl)CS	addition of hydrogen chloride to the C=C bond	-0.555	-0.086
O=C(C=CCS)CCl + Br ⇌ O=C(CCl)C(Br)CCS	addition of hydrogen bromide to the C=C bond	-0.627	-0.128
O=C(C=CCS)CCl + C#N ⇌ N#CC(O)(C=CCS)CCl	addition of hydrogen cyanide to the carbonyl group	-0.395	0.103
O=C(C=CCS)CO + ClCl ⇌ O=C(C=CCS)C(O)Cl + Cl	chlorination of a saturated carbon	-1.368	-1.333
O=C(C=CCS)CO + Br ⇌ O=C(CO)CC(Br)CS	addition of hydrogen bromide to the C=C bond	-0.710	-0.220